Bond strengths, computed (gas phase, 298.15 K, ±0.02 eV):

CN(C)C=C=Cc1ccc(N)cc1:

| bond | radicals formed | bond dissociation enthalpy (eV) |
| --- | --- | --- |
| C-N | [CH3] (methyl radical) + C[N]C=C=Cc1ccc(N)cc1 | 3.034 |
| C-N | C[N]C + [CH]=C=Cc1ccc(N)cc1 | 2.825 |
| C-C | [CH]=C=CN(C)C + Nc1cc[c]cc1 | 3.999 |
| C-N | CN(C)C=C=Cc1cc[c]cc1 + [NH2] (amino radical) | 4.519 |
| C-H | [CH2]N(C)C=C=Cc1ccc(N)cc1 + [H] (hydrogen atom) | 3.961 |
| C-H | CN(C)[C]=C=Cc1ccc(N)cc1 + [H] (hydrogen atom) | 3.683 |
| C-H | CN(C)C=C=[C]c1ccc(N)cc1 + [H] (hydrogen atom) | 3.555 |
| C-H | CN(C)C=C=Cc1[c]cc(N)cc1 + [H] (hydrogen atom) | 4.888 |
| C-H | CN(C)C=C=Cc1c[c]c(N)cc1 + [H] (hydrogen atom) | 4.904 |
| N-H | CN(C)C=C=Cc1ccc([NH])cc1 + [H] (hydrogen atom) | 3.834 |

C=Cc1cccc(C(=O)NCO)c1:

| bond | radicals formed | bond dissociation enthalpy (eV) |
| --- | --- | --- |
| C-C | [CH]=C (vinyl radical) + O=C(NCO)c1c[c]ccc1 | 5.037 |
| C-C | C=Cc1c[c]ccc1 + O=[C]NCO | 4.457 |
| C-N | C=Cc1cccc([C]=O)c1 + [NH]CO | 4.236 |
| C-N | C=Cc1cccc(C([NH])=O)c1 + [CH2]O | 4.201 |
| C-O | [CH2]NC(=O)c1cccc(C=C)c1 + [OH] (hydroxyl radical) | 4.024 |
| C-H | [CH]=Cc1cccc(C(=O)NCO)c1 + [H] (hydrogen atom) | 4.810 |
| C-H | C=[C]c1cccc(C(=O)NCO)c1 + [H] (hydrogen atom) | 4.488 |
| C-H | C=Cc1[c]ccc(C(=O)NCO)c1 + [H] (hydrogen atom) | 4.876 |
| C-H | C=Cc1c[c]cc(C(=O)NCO)c1 + [H] (hydrogen atom) | 4.897 |
| C-H | C=Cc1cc[c]c(C(=O)NCO)c1 + [H] (hydrogen atom) | 4.838 |
| N-H | C=Cc1cccc(C(=O)[N]CO)c1 + [H] (hydrogen atom) | 4.658 |
| C-H | C=Cc1cccc(C(=O)N[CH]O)c1 + [H] (hydrogen atom) | 4.177 |
| O-H | C=Cc1cccc(C(=O)NC[O])c1 + [H] (hydrogen atom) | 4.684 |
| C-H | C=Cc1[c]c(C(=O)NCO)ccc1 + [H] (hydrogen atom) | 4.808 |

C=CC=NCN:

| bond | radicals formed | bond dissociation enthalpy (eV) |
| --- | --- | --- |
| C-C | [CH]=C (vinyl radical) + [CH]=NCN | 4.505 |
| C-N | C=CC=[N] + [CH2]N | 3.129 |
| C-N | [CH2]N=CC=C + [NH2] (amino radical) | 3.090 |
| C-H | [CH]=CC=NCN + [H] (hydrogen atom) | 4.846 |
| C-H | C=[C]C=NCN + [H] (hydrogen atom) | 4.569 |
| C-H | C=C[C]=NCN + [H] (hydrogen atom) | 4.247 |
| C-H | C=CC=N[CH]N + [H] (hydrogen atom) | 3.067 |
| N-H | C=CC=NC[NH] + [H] (hydrogen atom) | 4.390 |

N#Cc1ccc(CC(O)=CC2CC2)cc1:

| bond | radicals formed | bond dissociation enthalpy (eV) |
| --- | --- | --- |
| C-C | [C]#N + OC(=CC1CC1)Cc1cc[c]cc1 | 5.819 |
| C-C | N#Cc1cc[c]cc1 + [CH2]C(O)=CC1CC1 | 3.950 |
| C-C | [CH2]c1ccc(C#N)cc1 + O[C]=CC1CC1 | 3.946 |
| C-O | N#Cc1ccc(C[C]=CC2CC2)cc1 + [OH] (hydroxyl radical) | 4.801 |
| C-C | [CH]=C(O)Cc1ccc(C#N)cc1 + [CH]1CC1 | 4.903 |
| C-H | N#Cc1[c]cc(CC(O)=CC2CC2)cc1 + [H] (hydrogen atom) | 4.957 |
| C-H | N#Cc1c[c]c(CC(O)=CC2CC2)cc1 + [H] (hydrogen atom) | 4.914 |
| C-H | N#Cc1ccc([CH]C(O)=CC2CC2)cc1 + [H] (hydrogen atom) | 3.495 |
| O-H | N#Cc1ccc(CC([O])=CC2CC2)cc1 + [H] (hydrogen atom) | 3.472 |
| C-H | N#Cc1ccc(CC(O)=[C]C2CC2)cc1 + [H] (hydrogen atom) | 4.760 |
| C-H | N#Cc1ccc(CC(O)=C[C]2CC2)cc1 + [H] (hydrogen atom) | 4.070 |
| C-H | N#Cc1ccc(CC(O)=CC2[CH]C2)cc1 + [H] (hydrogen atom) | 4.683 |

CC(=O)C1CC(=O)N(C(C)(C)C)C1:

| bond | radicals formed | bond dissociation enthalpy (eV) |
| --- | --- | --- |
| C-C | [CH3] (methyl radical) + CC(C)(C)N1CC([C]=O)CC1=O | 3.691 |
| C-C | C[C]=O (acetyl radical) + CC(C)(C)N1C[CH]CC1=O | 3.517 |
| C-N | CC(=O)C1C[N]C(=O)C1 + C[C](C)C (tert-butyl radical) | 3.955 |
| C-C | C[C](C)N1CC(C(C)=O)CC1=O + [CH3] (methyl radical) | 3.614 |
| C-H | [CH2]C(=O)C1CC(=O)N(C(C)(C)C)C1 + [H] (hydrogen atom) | 4.176 |
| C-H | CC(=O)[C]1CC(=O)N(C(C)(C)C)C1 + [H] (hydrogen atom) | 3.816 |
| C-H | CC(=O)C1[CH]C(=O)N(C(C)(C)C)C1 + [H] (hydrogen atom) | 4.109 |
| C-H | [CH2]C(C)(C)N1CC(C(C)=O)CC1=O + [H] (hydrogen atom) | 4.456 |
| C-H | CC(=O)C1[CH]N(C(C)(C)C)C(=O)C1 + [H] (hydrogen atom) | 3.967 |

PCc1cccs1:

| bond | radicals formed | bond dissociation enthalpy (eV) |
| --- | --- | --- |
| C-P | [PH2] + [CH2]c1cccs1 | 2.431 |
| C-C | [CH2]P + [c]1cccs1 | 4.495 |
| P-H | [PH]Cc1cccs1 + [H] (hydrogen atom) | 3.537 |
| C-H | P[CH]c1cccs1 + [H] (hydrogen atom) | 3.627 |
| C-H | PCc1[c]ccs1 + [H] (hydrogen atom) | 5.004 |
| C-H | PCc1c[c]cs1 + [H] (hydrogen atom) | 4.999 |
| C-H | PCc1cc[c]s1 + [H] (hydrogen atom) | 5.104 |